Bond strengths (calculated, isolated molecules, 298.15 K, some bonds left out, ±0.02 eV)

CC(C)(C)C=N:

| bond | radicals formed | bond dissociation enthalpy (eV) |
| --- | --- | --- |
| C-C | methyl radical ([CH3]) + C[C](C)C=N | 3.248 |
| C-C | tert-butyl radical (C[C](C)C) + [CH]=N | 3.753 |
| C-H | [CH2]C(C)(C)C=N + hydrogen atom ([H]) | 4.430 |
| C-H | CC(C)(C)[C]=N + hydrogen atom ([H]) | 4.151 |
| N-H | CC(C)(C)C=[N] + hydrogen atom ([H]) | 3.876 |

CC(=O)NCC#CBr:

| bond | radicals formed | bond dissociation enthalpy (eV) |
| --- | --- | --- |
| C-C | methyl radical ([CH3]) + O=[C]NCC#CBr | 3.849 |
| C-N | acetyl radical (C[C]=O) + [NH]CC#CBr | 4.169 |
| C-N | CC([NH])=O + [CH2]C#CBr | 3.543 |
| C-C | [CH2]NC(C)=O + [C]#CBr | 4.997 |
| C-Br | [C]#CCNC(C)=O + bromine atom ([Br]) | 4.153 |
| C-H | [CH2]C(=O)NCC#CBr + hydrogen atom ([H]) | 4.272 |
| N-H | CC(=O)[N]CC#CBr + hydrogen atom ([H]) | 4.691 |
| C-H | CC(=O)N[CH]C#CBr + hydrogen atom ([H]) | 3.547 |

COC(=O)C1CC(C=O)CO1:

| bond | radicals formed | bond dissociation enthalpy (eV) |
| --- | --- | --- |
| C-O | methoxy radical (C[O]) + O=[C]C1CC(C=O)CO1 | 4.343 |
| C-C | CO[C]=O + O=CC1C[CH]OC1 | 3.803 |
| C-C | COC(=O)C1C[CH]CO1 + formyl radical ([CH]=O) | 3.547 |
| C-H | [CH2]OC(=O)C1CC(C=O)CO1 + hydrogen atom ([H]) | 4.343 |
| C-H | COC(=O)[C]1CC(C=O)CO1 + hydrogen atom ([H]) | 3.710 |
| C-H | COC(=O)C1[CH]C(C=O)CO1 + hydrogen atom ([H]) | 4.343 |
| C-H | COC(=O)C1C[C](C=O)CO1 + hydrogen atom ([H]) | 3.843 |
| C-H | COC(=O)C1CC([C]=O)CO1 + hydrogen atom ([H]) | 3.916 |
| C-H | COC(=O)C1CC(C=O)[CH]O1 + hydrogen atom ([H]) | 4.089 |

CC(C)(C)CNC(=O)C(O)CC(N)=O:

| bond | radicals formed | bond dissociation enthalpy (eV) |
| --- | --- | --- |
| C-C | methyl radical ([CH3]) + C[C](C)CNC(=O)C(O)CC(N)=O | 3.853 |
| C-C | tert-butyl radical (C[C](C)C) + [CH2]NC(=O)C(O)CC(N)=O | 3.562 |
| C-N | [CH2]C(C)(C)C + [NH]C(=O)C(O)CC(N)=O | 4.481 |
| C-N | CC(C)(C)C[NH] + NC(=O)CC(O)[C]=O | 4.481 |
| C-C | CC(C)(C)CN[C]=O + NC(=O)C[CH]O | 3.814 |
| C-O | CC(C)(C)CNC(=O)[CH]CC(N)=O + hydroxyl radical ([OH]) | 4.049 |
| C-C | CC(C)(C)CNC(=O)[CH]O + [CH2]C(N)=O | 3.430 |
| C-C | [CH2]C(O)C(=O)NCC(C)(C)C + N[C]=O | 4.075 |
| C-N | CC(C)(C)CNC(=O)C(O)C[C]=O + amino radical ([NH2]) | 4.461 |
| C-H | [CH2]C(C)(C)CNC(=O)C(O)CC(N)=O + hydrogen atom ([H]) | 4.446 |
| C-H | CC(C)(C)[CH]NC(=O)C(O)CC(N)=O + hydrogen atom ([H]) | 4.130 |
| N-H | CC(C)(C)C[N]C(=O)C(O)CC(N)=O + hydrogen atom ([H]) | 4.902 |
| C-H | CC(C)(C)CNC(=O)[C](O)CC(N)=O + hydrogen atom ([H]) | 3.792 |
| O-H | CC(C)(C)CNC(=O)C([O])CC(N)=O + hydrogen atom ([H]) | 4.765 |
| C-H | CC(C)(C)CNC(=O)C(O)[CH]C(N)=O + hydrogen atom ([H]) | 4.119 |
| N-H | CC(C)(C)CNC(=O)C(O)CC([NH])=O + hydrogen atom ([H]) | 4.969 |

C#CCOC(=O)Cc1ccc(N)cc1:

| bond | radicals formed | bond dissociation enthalpy (eV) |
| --- | --- | --- |
| C-C | [C]#C + [CH2]OC(=O)Cc1ccc(N)cc1 | 5.259 |
| C-O | C#C[CH2] + Nc1ccc(CC([O])=O)cc1 | 3.208 |
| C-O | C#CC[O] + Nc1ccc(C[C]=O)cc1 | 4.330 |
| C-C | C#CCO[C]=O + [CH2]c1ccc(N)cc1 | 3.494 |
| C-C | C#CCOC([CH2])=O + Nc1cc[c]cc1 | 4.311 |
| C-N | C#CCOC(=O)Cc1cc[c]cc1 + amino radical ([NH2]) | 4.524 |
| C-H | [C]#CCOC(=O)Cc1ccc(N)cc1 + hydrogen atom ([H]) | 5.798 |
| C-H | C#C[CH]OC(=O)Cc1ccc(N)cc1 + hydrogen atom ([H]) | 3.792 |
| C-H | C#CCOC(=O)[CH]c1ccc(N)cc1 + hydrogen atom ([H]) | 3.542 |
| C-H | C#CCOC(=O)Cc1[c]cc(N)cc1 + hydrogen atom ([H]) | 4.900 |
| C-H | C#CCOC(=O)Cc1c[c]c(N)cc1 + hydrogen atom ([H]) | 4.911 |
| N-H | C#CCOC(=O)Cc1ccc([NH])cc1 + hydrogen atom ([H]) | 3.935 |

2-propargylfuran (C#CCc1ccco1):

| bond | radicals formed | bond dissociation enthalpy (eV) |
| --- | --- | --- |
| C-C | [C]#C + [CH2]c1ccco1 | 4.631 |
| C-C | C#C[CH2] + [c]1ccco1 | 4.252 |
| C-H | [C]#CCc1ccco1 + hydrogen atom ([H]) | 5.716 |
| C-H | C#C[CH]c1ccco1 + hydrogen atom ([H]) | 3.292 |
| C-H | C#CCc1[c]cco1 + hydrogen atom ([H]) | 5.169 |
| C-H | C#CCc1c[c]co1 + hydrogen atom ([H]) | 5.196 |
| C-H | C#CCc1cc[c]o1 + hydrogen atom ([H]) | 5.123 |

C#Cc1cccc(OC(C)=O)c1C1CC1:

| bond | radicals formed | bond dissociation enthalpy (eV) |
| --- | --- | --- |
| C-C | [C]#C + CC(=O)Oc1ccc[c]c1C1CC1 | 6.031 |
| C-O | C#Cc1ccc[c]c1C1CC1 + CC([O])=O | 4.302 |
| C-O | C#Cc1cccc([O])c1C1CC1 + acetyl radical (C[C]=O) | 3.232 |
| C-C | C#Cc1cccc(O[C]=O)c1C1CC1 + methyl radical ([CH3]) | 4.079 |
| C-C | C#Cc1[c]c(OC(C)=O)ccc1 + [CH]1CC1 | 5.043 |
| C-H | [C]#Cc1cccc(OC(C)=O)c1C1CC1 + hydrogen atom ([H]) | 5.699 |
| C-H | C#Cc1[c]ccc(OC(C)=O)c1C1CC1 + hydrogen atom ([H]) | 4.955 |
| C-H | C#Cc1c[c]cc(OC(C)=O)c1C1CC1 + hydrogen atom ([H]) | 4.916 |
| C-H | C#Cc1cc[c]c(OC(C)=O)c1C1CC1 + hydrogen atom ([H]) | 4.975 |
| C-H | C#Cc1cccc(OC([CH2])=O)c1C1CC1 + hydrogen atom ([H]) | 4.277 |
| C-H | C#Cc1cccc(OC(C)=O)c1[C]1CC1 + hydrogen atom ([H]) | 4.180 |
| C-H | C#Cc1cccc(OC(C)=O)c1C1[CH]C1 + hydrogen atom ([H]) | 4.740 |

[N-]=[N+]=NC(=O)CS:

| bond | radicals formed | bond dissociation enthalpy (eV) |
| --- | --- | --- |
| C-N | [N]=[N+]=[N-] + O=[C]CS | 3.354 |
| C-C | [N-]=[N+]=N[C]=O + [CH2]S | 3.545 |
| C-S | [CH2]C(=O)N=[N+]=[N-] + sulfanyl radical ([SH]) | 2.950 |
| C-H | [N-]=[N+]=NC(=O)[CH]S + hydrogen atom ([H]) | 3.566 |
| S-H | [N-]=[N+]=NC(=O)C[S] + hydrogen atom ([H]) | 3.804 |